Reaction energies (calculated, gas phase, 298.15 K, ±0.9 kcal/mol):

reaction: type; reaction enthalpy (kcal/mol); Gibbs energy of reaction (kcal/mol); log10 K
CC (ethane) + O=CNc1c[nH]c2cc(C(F)(F)F)ccc12 -> CC(=O)Nc1c[nH]c2cc(C(F)(F)F)ccc12 + C (methane): reverse of the exchange of groups with methane; -8.9; -8.7; 6.4